**Reaction enthalpies from bond strengths, computed (gas phase, 298.15 K, bond dissociation enthalpies in kJ/mol, machine-learned potential, ±3 kJ/mol)**

CS(=O)(=O)c1cccc(S(=O)(=O)NCC=O)c1 + ClCl → Cl + CS(=O)(=O)c1cccc(S(=O)(=O)NCC=O)c1Cl
Broken: H-C in CS(=O)(=O)c1cccc(S(=O)(=O)NCC=O)c1 479.9, Cl-Cl in ClCl 242.0
Formed: H-Cl in Cl 431.1, C-Cl in CS(=O)(=O)c1cccc(S(=O)(=O)NCC=O)c1Cl 379.7
ΔH = 721.9 - 810.8 = -88.9 kJ/mol

CC(=O)Oc1ccc(CO)cn1 + Br → CC(=O)Oc1ccc(Br)cn1 + CO
Broken: C-C in CC(=O)Oc1ccc(CO)cn1 421.4, Br-H in Br 364.7
Formed: C-Br in CC(=O)Oc1ccc(Br)cn1 344.0, C-H in CO 401.6
ΔH = 786.1 - 745.6 = 40.5 kJ/mol